Computed bonds broken and formed (isolated molecules, 298.15 K, bond dissociation enthalpies in kcal/mol, from a machine-learned potential, ±0.6 kcal/mol)

C#CCC(=O)Nc1cccc(OC)c1 + hydrogen, [H][H] -> acetylene, C#C + COc1cccc(NC(C)=O)c1; broken C-C in C#CCC(=O)Nc1cccc(OC)c1 121.8, H-H in hydrogen, [H][H] 104.1; formed C-H in acetylene, C#C 133.2, C-H in COc1cccc(NC(C)=O)c1 97.9; ΔH 225.9 - 231.1 = -5.2 kcal/mol